Electron affinities of radicals, calculated (gas phase, 298.15 K, from a machine-learned potential, ±2 kJ/mol)

| radical | anion | electron affinity (kJ/mol) |
| --- | --- | --- |
| C=CC1CCC(=O)[C](SC)C1 | C=CC1CCC(=O)[C-](SC)C1 | 172.1 |
| C=CC1C[CH]C(=O)C(SC)C1 | C=CC1C[CH-]C(=O)C(SC)C1 | 182.3 |